Deprotonation enthalpies of CC(=O)CC(C(=O)O)C(F)F, computed (gas phase, 298.15 K, ±0.5 kcal/mol):

ion formed	atom	deprotonation enthalpy (kcal/mol)
CC(=O)CC(C(=O)[O-])C(F)F	O	329.7
CC(=O)C[C-](C(=O)O)C(F)F	C	343.4